# Bonds broken and formed, calculated (gas phase, 298.15 K, bond dissociation enthalpies in kJ/mol, ±2 kJ/mol)

C=Cc1ccc(SC)o1 + methane, C -> ethane, CC + C=Cc1ccc(S)o1; broken C-S in C=Cc1ccc(SC)o1 241.0, C-H in methane, C 438.0; formed C-C in ethane, CC 376.5, S-H in C=Cc1ccc(S)o1 294.3; ΔH 679.0 - 670.8 = 8.2 kJ/mol

2-acetamidofuran, CC(=O)Nc1ccco1 + hydrogen bromide, Br -> CC(=O)Nc1ccc(Br)o1 + hydrogen, [H][H]; broken C-H in 2-acetamidofuran, CC(=O)Nc1ccco1 505.1, Br-H in hydrogen bromide, Br 364.7; formed C-Br in CC(=O)Nc1ccc(Br)o1 362.1, H-H in hydrogen, [H][H] 435.4; ΔH 869.8 - 797.5 = 72.3 kJ/mol

CC(=O)c1ccc(N)o1 + chlorine, ClCl -> Nc1ccc(Cl)o1 + acetyl chloride, CC(=O)Cl; broken C-C in CC(=O)c1ccc(N)o1 456.2, Cl-Cl in chlorine, ClCl 242.0; formed C-Cl in Nc1ccc(Cl)o1 425.0, C-Cl in acetyl chloride, CC(=O)Cl 352.4; ΔH 698.2 - 777.4 = -79.2 kJ/mol

2-tert-butylfuran, CC(C)(C)c1ccco1 + chloromethane, CCl -> neopentane, CC(C)(C)C + 2-chlorofuran, Clc1ccco1; broken C-C in 2-tert-butylfuran, CC(C)(C)c1ccco1 458.3, C-Cl in chloromethane, CCl 349.7; formed C-C in neopentane, CC(C)(C)C 366.4, C-Cl in 2-chlorofuran, Clc1ccco1 423.1; ΔH 808.0 - 789.5 = 18.5 kJ/mol